## Computed reaction enthalpies from bond strengths (isolated molecules, 298.15 K, bond dissociation enthalpies in kcal/mol, machine-learned potential, ±0.5 kcal/mol)

NCCCCCO + C → CCCCCCO + N; broken C-N in NCCCCCO 86.9, C-H in C 104.7; formed C-C in CCCCCCO 89.4, N-H in N 107.2; ΔH 191.6 - 196.6 = -5.0 kcal/mol

NCCCCCl + Br → NCCCCBr + Cl; broken C-Cl in NCCCCCl 85.5, Br-H in Br 87.2; formed C-Br in NCCCCBr 72.1, Cl-H in Cl 103.0; ΔH 172.7 - 175.1 = -2.4 kcal/mol

NCCCCc1ccccc1 + N → NCCCc1ccccc1 + CN; broken C-C in NCCCCc1ccccc1 81.9, N-H in N 107.2; formed C-N in NCCCc1ccccc1 86.0, C-H in CN 92.7; ΔH 189.1 - 178.7 = 10.4 kcal/mol